Geometry of C=C[C@@H]1C[C@@H](C2CC2)CCC1=O, C11H16O, computed (isolated molecules, Å, at the energy minimum)

28
C11H16O
C 0.5090 0.0027 -0.3421
H 3.8657 -0.5278 -1.1647
C 2.3407 -1.8318 -0.2003
H -0.5702 2.2818 0.7958
O -3.1112 1.8851 -0.7778
H 1.9929 -2.0179 0.8062
C 1.6561 -0.7417 -0.9724
H 1.2900 1.9588 -0.8128
H 1.5593 -0.9015 -2.0402
H 0.7263 0.1102 0.7261
H -2.9342 -0.5279 -0.3309
C -0.7916 2.1607 -0.2691
C 0.3597 1.4020 -0.9312
C -2.0256 -0.0723 0.0693
C -0.7964 -0.7756 -0.5122
H -1.5211 -0.7342 3.4790
H -0.4752 -1.3184 2.0774
H -0.7015 -1.7731 -0.0793
H 2.6794 -2.7075 -0.7318
H 0.1727 1.3187 -2.0064
C -1.3314 -0.7516 2.4157
H -2.9864 0.4367 1.9744
H -0.9451 3.1462 -0.7030
H -0.9619 -0.9189 -1.5843
C -2.0826 1.3866 -0.3761
C 3.0499 -0.5282 -0.4586
H 3.1702 0.1473 0.3763
C -2.1380 -0.1083 1.5730

Rotational constants (GHz): 1.518, 0.647, 0.524